Conformers (computed, isolated molecules, atoms numbered as in the SMILES, hydrogens last, machine-learned potential, ±0.4 kJ/mol)

CN[C@H](N)[C@H]1CCC[C@H]1Cl:

{"conformer": "1", "shape": "C1-N2-C3-N4 -65°; N2-C3-N4-H16 71°; N2-C3-C5-C6 -174°", "delta_e_kj_per_mol": 0.0}
{"conformer": "2", "shape": "C1-N2-C3-N4 -66°; N2-C3-N4-H16 -67°; N2-C3-C5-C6 -177°", "delta_e_kj_per_mol": 3.5}
{"conformer": "3", "shape": "C1-N2-C3-N4 70°; N2-C3-N4-H16 -68°; N2-C3-C5-C6 -169°", "delta_e_kj_per_mol": 5.9}
{"conformer": "4", "shape": "C1-N2-C3-N4 -61°; N2-C3-N4-H16 -54°; N2-C3-C5-C6 -40°", "delta_e_kj_per_mol": 7.6}

CN[C@H](N)[C@@H]1CCC[C@H]1Cl:

{"conformer": "1", "shape": "C1-N2-C3-N4 -71°; N2-C3-N4-H16 -176°; N2-C3-C5-C6 56°", "delta_e_kj_per_mol": 0.0}
{"conformer": "2", "shape": "C1-N2-C3-N4 -59°; N2-C3-N4-H16 56°; N2-C3-C5-C6 -55°", "delta_e_kj_per_mol": 0.1}
{"conformer": "3", "shape": "C1-N2-C3-N4 -174°; N2-C3-N4-H16 51°; N2-C3-C5-C6 180°", "delta_e_kj_per_mol": 0.2}
{"conformer": "4", "shape": "C1-N2-C3-N4 -56°; N2-C3-N4-H16 -48°; N2-C3-C5-C6 -154°", "delta_e_kj_per_mol": 0.3}
{"conformer": "5", "shape": "C1-N2-C3-N4 58°; N2-C3-N4-H16 52°; N2-C3-C5-C6 -52°", "delta_e_kj_per_mol": 3.5}

CSc1nnc(/C=N/O)s1:

{"conformer": "1", "shape": "C1-S2-C3-N4 0°; N5-C6-C7-N8 -180°; C7-N8-O9-H15 180°", "delta_e_kj_per_mol": 0.0}
{"conformer": "2", "shape": "C1-S2-C3-N4 -179°; N5-C6-C7-N8 -180°; C7-N8-O9-H15 -180°", "delta_e_kj_per_mol": 8.3}
{"conformer": "3", "shape": "C1-S2-C3-N4 0°; N5-C6-C7-N8 1°; C7-N8-O9-H15 180°", "delta_e_kj_per_mol": 21.8}

C=C/C(Cc1cccc(CC)c1)=N/c1cc(C(F)(F)F)cnn1:

{"conformer": "1", "shape": "C1-C2-C3-C4 0°; C2-C3-C4-C5 -130°; C3-C4-C5-C6 54°; C8-C9-C10-C11 93°; C3-N13-C14-C15 -115°", "delta_e_kj_per_mol": 0.0}
{"conformer": "2", "shape": "C1-C2-C3-C4 -1°; C2-C3-C4-C5 -127°; C3-C4-C5-C6 -126°; C8-C9-C10-C11 101°; C3-N13-C14-C15 -117°", "delta_e_kj_per_mol": 0.7}
{"conformer": "3", "shape": "C1-C2-C3-C4 1°; C2-C3-C4-C5 -128°; C3-C4-C5-C6 -125°; C8-C9-C10-C11 -90°; C3-N13-C14-C15 -115°", "delta_e_kj_per_mol": 2.7}
{"conformer": "4", "shape": "C1-C2-C3-C4 1°; C2-C3-C4-C5 -129°; C3-C4-C5-C6 -127°; C8-C9-C10-C11 164°; C3-N13-C14-C15 -114°", "delta_e_kj_per_mol": 5.1}
{"conformer": "5", "shape": "C1-C2-C3-C4 0°; C2-C3-C4-C5 69°; C3-C4-C5-C6 -130°; C8-C9-C10-C11 -105°; C3-N13-C14-C15 -124°", "delta_e_kj_per_mol": 8.7}

C=C/C(Cc1cccc(CC)c1)=N\c1cc(C(F)(F)F)cnn1:

{"conformer": "1", "shape": "C1-C2-C3-C4 2°; C2-C3-C4-C5 -72°; C3-C4-C5-C6 -40°; C8-C9-C10-C11 -89°; C3-N13-C14-C15 -124°", "delta_e_kj_per_mol": 0.0}
{"conformer": "2", "shape": "C1-C2-C3-C4 -3°; C2-C3-C4-C5 74°; C3-C4-C5-C6 -142°; C8-C9-C10-C11 178°; C3-N13-C14-C15 125°", "delta_e_kj_per_mol": 0.7}
{"conformer": "3", "shape": "C1-C2-C3-C4 -4°; C2-C3-C4-C5 -73°; C3-C4-C5-C6 -53°; C8-C9-C10-C11 96°; C3-N13-C14-C15 126°", "delta_e_kj_per_mol": 1.2}
{"conformer": "4", "shape": "C1-C2-C3-C4 -2°; C2-C3-C4-C5 -74°; C3-C4-C5-C6 -52°; C8-C9-C10-C11 -89°; C3-N13-C14-C15 125°", "delta_e_kj_per_mol": 1.2}
{"conformer": "5", "shape": "C1-C2-C3-C4 2°; C2-C3-C4-C5 -72°; C3-C4-C5-C6 -40°; C8-C9-C10-C11 2°; C3-N13-C14-C15 -125°", "delta_e_kj_per_mol": 3.5}

O=C(OCCCl)OC[N+](=O)[O-]:

{"conformer": "1", "shape": "O1-C2-O3-C4 1°; C2-O3-C4-C5 -76°; O3-C4-C5-Cl6 -61°; O1-C2-O7-C8 -6°; C2-O7-C8-N9 -78°", "delta_e_kj_per_mol": 0.0}
{"conformer": "2", "shape": "O1-C2-O3-C4 4°; C2-O3-C4-C5 79°; O3-C4-C5-Cl6 65°; O1-C2-O7-C8 -6°; C2-O7-C8-N9 -77°", "delta_e_kj_per_mol": 0.4}
{"conformer": "3", "shape": "O1-C2-O3-C4 1°; C2-O3-C4-C5 -172°; O3-C4-C5-Cl6 69°; O1-C2-O7-C8 -6°; C2-O7-C8-N9 -78°", "delta_e_kj_per_mol": 0.8}
{"conformer": "4", "shape": "O1-C2-O3-C4 1°; C2-O3-C4-C5 -179°; O3-C4-C5-Cl6 180°; O1-C2-O7-C8 -7°; C2-O7-C8-N9 -78°", "delta_e_kj_per_mol": 1.3}
{"conformer": "5", "shape": "O1-C2-O3-C4 -5°; C2-O3-C4-C5 -117°; O3-C4-C5-Cl6 66°; O1-C2-O7-C8 -6°; C2-O7-C8-N9 -80°", "delta_e_kj_per_mol": 1.7}